Enthalpies of isomers (computed, gas phase, 298.15 K)

C11H14N2O2S (±1.1 kJ/mol)

{"isomer": "C(=N\\[C@@H]1COCc2ocnc21)/[C@H]1CCCS1", "delta_h_relative_to_the_lowest_isomer_listed_kj_per_mol": 0.0}
{"isomer": "C(=N\\[C@@H]1COCc2ocnc21)/[C@@H]1CCCS1", "delta_h_relative_to_the_lowest_isomer_listed_kj_per_mol": 0.9}
{"isomer": "C(=N/[C@@H]1COCc2ocnc21)/[C@@H]1CCCS1", "delta_h_relative_to_the_lowest_isomer_listed_kj_per_mol": 7.0}
{"isomer": "C(=N/[C@@H]1COCc2ocnc21)/[C@H]1CCCS1", "delta_h_relative_to_the_lowest_isomer_listed_kj_per_mol": 12.7}

C9H15N (±0.8 kJ/mol)

{"isomer": "C#CC/C=C/N(C)CCC", "delta_h_relative_to_the_lowest_isomer_listed_kj_per_mol": 0.0}
{"isomer": "C#CC/C=C\\N(C)CCC", "delta_h_relative_to_the_lowest_isomer_listed_kj_per_mol": 15.6}

C12H17NO4 (±3 kJ/mol)

{"isomer": "COC(Cc1ccc(N)cc1)(OC)OC(C)=O", "delta_h_relative_to_the_lowest_isomer_listed_kj_per_mol": 0.0}
{"isomer": "COc1ccc(COC(=O)OCN(C)C)cc1", "delta_h_relative_to_the_lowest_isomer_listed_kj_per_mol": 47.8}
{"isomer": "COc1ccc(COCOCNC(C)=O)cc1", "delta_h_relative_to_the_lowest_isomer_listed_kj_per_mol": 56.8}
{"isomer": "CCCC(OC)(OC)c1ccc([N+](=O)[O-])cc1", "delta_h_relative_to_the_lowest_isomer_listed_kj_per_mol": 303.1}
{"isomer": "CC(C)COCOCc1ccc([N+](=O)[O-])cc1", "delta_h_relative_to_the_lowest_isomer_listed_kj_per_mol": 305.1}